## Bond dissociation enthalpies, calculated (gas phase, 298.15 K, from a machine-learned potential, ±0.5 kcal/mol)

### COC(=O)C1CCC1[SiH3]

bond  radicals formed                bond dissociation enthalpy (kcal/mol)
C-H   COC(=O)C1[CH]CC1[SiH3] + [H]   100.3
C-O   C[O] + O=[C]C1CCC1[SiH3]       100.2
C-H   [CH2]OC(=O)C1CCC1[SiH3] + [H]  99.5
C-H   COC(=O)C1C[CH]C1[SiH3] + [H]   99.4
C-H   COC(=O)C1CC[C]1[SiH3] + [H]    95.2
C-C   CO[C]=O + [SiH3]C1[CH]CC1      92.8
Si-H  COC(=O)C1CCC1[SiH2] + [H]      92.1
C-H   COC(=O)[C]1CCC1[SiH3] + [H]    90.9
C-O   [CH3] + [O]C(=O)C1CCC1[SiH3]   87.8
C-Si  COC(=O)C1[CH]CC1 + [SiH3]      85.3

### COC(=O)C1CCC1c1ccccc1

bond  radicals formed                  bond dissociation enthalpy (kcal/mol)
C-H   COC(=O)C1CCC1c1cc[c]cc1 + [H]    112.9
C-H   COC(=O)C1CCC1c1c[c]ccc1 + [H]    112.4
C-H   COC(=O)C1CCC1c1[c]cccc1 + [H]    112.0
C-C   COC(=O)C1[CH]CC1 + [c]1ccccc1    104.7
C-H   COC(=O)C1[CH]CC1c1ccccc1 + [H]   101.3
C-H   COC(=O)C1C[CH]C1c1ccccc1 + [H]   100.3
C-O   C[O] + O=[C]C1CCC1c1ccccc1       100.2
C-H   [CH2]OC(=O)C1CCC1c1ccccc1 + [H]  99.4
C-C   CO[C]=O + [CH]1CCC1c1ccccc1      95.3
C-H   COC(=O)[C]1CCC1c1ccccc1 + [H]    94.3
C-O   [CH3] + [O]C(=O)C1CCC1c1ccccc1   87.5
C-H   COC(=O)C1CC[C]1c1ccccc1 + [H]    86.9

### COC1CCC1CN

bond  radicals formed        bond dissociation enthalpy (kcal/mol)
C-H   COC1[CH]CC1CN + [H]    101.7
C-H   COC1C[CH]C1CN + [H]    100.9
C-H   COC1CC[C]1CN + [H]     99.6
N-H   COC1CCC1C[NH] + [H]    99.2
C-H   [CH2]OC1CCC1CN + [H]   96.7
C-H   CO[C]1CCC1CN + [H]     95.7
C-H   COC1CCC1[CH]N + [H]    92.0
C-O   C[O] + NCC1[CH]CC1     89.5
C-C   COC1[CH]CC1 + [CH2]N   84.9
C-N   [CH2]C1CCC1OC + [NH2]  84.3
C-O   [CH3] + NCC1CCC1[O]    81.1

### COCC1CCC1

bond  radicals formed      bond dissociation enthalpy (kcal/mol)
C-H   COCC1[CH]CC1 + [H]   100.7
C-H   COCC1C[CH]C1 + [H]   99.9
C-H   COC[C]1CCC1 + [H]    99.5
C-H   [CH2]OCC1CCC1 + [H]  96.2
C-H   CO[CH]C1CCC1 + [H]   93.9
C-C   [CH2]OC + [CH]1CCC1  87.4
C-O   C[O] + [CH2]C1CCC1   84.9
C-O   [CH3] + [O]CC1CCC1   83.1

### COCC1CCC1[SiH3]

bond  radicals formed            bond dissociation enthalpy (kcal/mol)
C-H   COCC1[CH]CC1[SiH3] + [H]   100.5
C-H   COCC1C[CH]C1[SiH3] + [H]   98.6
C-H   COC[C]1CCC1[SiH3] + [H]    97.8
C-H   [CH2]OCC1CCC1[SiH3] + [H]  96.6
C-H   COCC1CC[C]1[SiH3] + [H]    95.2
C-H   CO[CH]C1CCC1[SiH3] + [H]   94.1
Si-H  COCC1CCC1[SiH2] + [H]      92.2
C-C   [CH2]OC + [SiH3]C1[CH]CC1  86.6
C-Si  COCC1[CH]CC1 + [SiH3]      86.3
C-O   C[O] + [CH2]C1CCC1[SiH3]   85.4
C-O   [CH3] + [O]CC1CCC1[SiH3]   83.8

### CP(C)C1CCC1

bond  radicals formed        bond dissociation enthalpy (kcal/mol)
C-H   CP(C)C1C[CH]C1 + [H]   99.7
C-H   CP(C)C1[CH]CC1 + [H]   98.7
C-H   [CH2]P(C)C1CCC1 + [H]  97.5
C-H   CP(C)[C]1CCC1 + [H]    94.7
C-P   [CH3] + C[P]C1CCC1     74.1
C-P   C[P]C + [CH]1CCC1      73.2

### CP(C)C1CCC1C(F)F

bond  radicals formed             bond dissociation enthalpy (kcal/mol)
C-F   CP(C)C1CCC1[CH]F + [F]      120.0
C-H   CP(C)C1CCC1[C](F)F + [H]    100.7
C-H   CP(C)C1C[CH]C1C(F)F + [H]   100.5
C-H   CP(C)C1CC[C]1C(F)F + [H]    99.6
C-H   CP(C)C1[CH]CC1C(F)F + [H]   98.9
C-H   [CH2]P(C)C1CCC1C(F)F + [H]  98.8
C-C   CP(C)C1[CH]CC1 + F[CH]F     95.7
C-H   CP(C)[C]1CCC1C(F)F + [H]    95.1
C-P   [CH3] + C[P]C1CCC1C(F)F     74.4
C-P   C[P]C + FC(F)C1[CH]CC1      73.9

### CP(C)C1CCC1CCl

bond  radicals formed           bond dissociation enthalpy (kcal/mol)
C-H   CP(C)C1C[CH]C1CCl + [H]   100.5
C-H   CP(C)C1[CH]CC1CCl + [H]   98.6
C-H   [CH2]P(C)C1CCC1CCl + [H]  97.6
C-H   CP(C)C1CC[C]1CCl + [H]    96.0
C-H   CP(C)C1CCC1[CH]Cl + [H]   95.9
C-H   CP(C)[C]1CCC1CCl + [H]    94.7
C-C   CP(C)C1[CH]CC1 + [CH2]Cl  88.9
C-Cl  [CH2]C1CCC1P(C)C + [Cl]   84.1
C-P   [CH3] + C[P]C1CCC1CCl     74.0
C-P   C[P]C + ClCC1[CH]CC1      73.7